Reaction thermochemistry (calculated, isolated molecules, 298.15 K, ±0.03 eV)

{"reaction": "CC(C)(C)CCC(C#N)CC(=O)O + C = CC(C)C + CCCC(C#N)CC(=O)O", "type": "exchange of groups with methane", "reaction_enthalpy_ev": 0.193, "delta_g_ev": 0.085, "log10_k": -1.4}
{"reaction": "CC(C)(C)CCC(C#N)CC(=O)O + CN = CNC(=O)CC(C#N)CCC(C)(C)C + O", "type": "condensation of the acid with methylamine", "reaction_enthalpy_ev": -0.318, "delta_g_ev": -0.298, "log10_k": 5.0}
{"reaction": "CC(C)(C)CCC(C#N)CC(=O)O + ClCl = CC(C)(C)CC(Cl)C(C#N)CC(=O)O + Cl", "type": "chlorination of a saturated carbon", "reaction_enthalpy_ev": -1.197, "delta_g_ev": -1.154, "log10_k": 19.5}
{"reaction": "CC(C)(C)CCC(C#N)CC(=O)O + O = CC(C)(C)CCC(CC(=O)O)C(N)=O", "type": "addition of water to the C≡N bond", "reaction_enthalpy_ev": -0.838, "delta_g_ev": -0.328, "log10_k": 5.5}
{"reaction": "CC(C)(C)CCC(C#N)CC(=O)O = CC(C#N)CCC(C)(C)C + O=C=O", "type": "loss of carbon dioxide", "reaction_enthalpy_ev": -0.323, "delta_g_ev": -0.795, "log10_k": 13.4}
{"reaction": "CC(C)(C)CCC(C#N)CC(=O)O + C = CC#N + CC(C)(C)CCCCC(=O)O", "type": "exchange of groups with methane", "reaction_enthalpy_ev": 0.114, "delta_g_ev": 0.049, "log10_k": -0.8}
{"reaction": "CC(C)(C)CCC(C#N)CC(=O)O + ClCl = CC(C)(C)C(Cl)CC(C#N)CC(=O)O + Cl", "type": "chlorination of a saturated carbon", "reaction_enthalpy_ev": -1.312, "delta_g_ev": -1.270, "log10_k": 21.5}
{"reaction": "CC(C)(C)CCC(C#N)CC(=O)O + CO = COC(=O)CC(C#N)CCC(C)(C)C + O", "type": "esterification with methanol", "reaction_enthalpy_ev": -0.226, "delta_g_ev": -0.168, "log10_k": 2.8}